## Geometry, computed (gas phase, Å, at the energy minimum)

35
C14H16BrN3O
C 2.500 -0.933 -1.036
C 0.042 -1.291 1.729
H 3.061 0.004 -0.938
H 1.127 -2.892 0.341
C 0.706 0.690 -1.282
C 1.742 -2.100 0.784
H -3.792 2.239 -0.927
Br -4.293 -0.976 -0.937
H 2.657 -1.336 -2.035
C -2.019 4.528 -0.919
H -2.535 4.407 0.033
H 1.224 1.472 -0.713
N -1.605 -0.172 -1.141
N 1.040 -0.651 -0.819
C -1.029 3.408 -1.123
H 1.024 0.797 -2.321
N 2.959 -1.881 0.030
H 3.297 -2.734 -0.393
H -0.405 -0.540 2.372
C -2.901 0.255 -1.035
C 1.085 -3.332 2.968
H -2.773 4.506 -1.706
C 1.305 -2.073 2.284
C 0.877 -4.389 3.510
C -0.768 0.898 -1.179
H -1.495 5.478 -0.940
C -2.916 1.620 -1.006
H -1.279 -1.124 -1.167
H -0.708 -1.998 1.381
H 1.928 -1.403 2.875
C -1.550 2.040 -1.102
H 1.621 -0.018 1.089
O 0.158 3.635 -1.298
C 1.017 -0.815 0.624
H 0.698 -5.315 3.997

Structure: C#C[C@@H]1C[C@H]2[C@H]1NCN2Cc1[nH]c(Br)cc1C(C)=O

51
C20H27N3S
C -1.383 -2.139 -1.425
H -1.341 -2.215 0.710
H -2.452 2.162 0.730
C -1.107 -3.448 3.580
C 3.718 2.629 -3.180
H 0.114 1.185 3.995
C 3.281 1.447 -2.461
C -0.921 0.507 2.235
H 0.819 -0.545 0.629
H -2.054 3.151 -1.224
H 0.311 2.273 2.623
H 4.353 4.475 -4.334
C 1.997 1.534 -1.592
C 0.246 1.228 2.914
N 0.164 -1.637 2.691
H -3.036 -0.866 3.313
H -0.468 2.824 -1.241
H 2.456 -0.492 -1.285
H 1.295 2.144 -2.167
C 0.380 0.253 0.027
N -1.375 2.429 -1.029
H -1.850 0.973 2.580
H -2.944 -2.225 0.030
H -0.822 2.763 0.993
H 0.984 -3.493 3.069
H -1.479 -3.217 -1.572
C -1.417 2.077 0.391
C 4.051 3.611 -3.796
H 1.192 0.741 2.681
C -0.959 -0.913 2.737
H -1.155 -4.478 3.905
C 2.504 0.324 -3.246
C 0.363 -0.256 -1.460
H -2.447 0.178 -0.818
H -1.974 -1.660 -2.211
H 1.873 0.772 -4.012
H 4.101 1.002 -1.898
C -1.959 -1.765 -0.068
C -2.136 -0.254 0.136
H -0.366 0.322 -2.031
H 3.095 -0.486 -3.664
C -2.137 -1.467 3.248
C 0.076 -1.749 -1.588
H -2.974 -0.093 0.823
C -0.980 0.623 0.671
S 1.643 1.673 0.160
C 1.762 0.085 -1.909
H 0.688 -2.291 -0.858
H 0.417 -2.067 -2.577
C 0.079 -2.901 3.109
N -2.227 -2.727 3.665

Structure: C#C[C@@H]1C[C@@H]2[C@H]3CCCC[C@@](CN)([C@H](C)c4cnccn4)[C@@H]3S[C@H]21

51
C20H27N3S
H 0.543 2.602 -1.928
H -3.067 -4.348 1.799
H -1.826 -2.219 -1.697
H -0.590 -3.697 -0.628
H -3.631 -1.311 -1.148
C -0.818 -1.857 -1.499
C 0.399 -0.064 -0.261
H -1.194 2.485 0.571
H -1.733 2.357 -3.000
H 3.627 3.073 1.067
H 4.393 1.619 -0.835
C 0.640 1.316 0.484
C -1.877 -3.139 3.121
H 2.176 2.166 -0.703
H -0.292 0.401 -2.835
C 4.161 1.081 0.084
C 5.327 0.385 0.592
H 3.353 1.612 2.061
C -1.182 0.472 -2.203
N -0.165 -2.783 -0.575
H -1.802 -3.883 3.902
C 2.830 0.299 -0.050
C 3.349 2.023 1.052
C 2.113 1.592 0.226
C 6.277 -0.205 1.045
N -1.298 -1.958 3.345
N -2.666 -2.506 0.963
H -0.630 3.839 -1.534
H 0.490 1.116 1.548
H -0.956 -0.098 2.538
H 2.766 -0.362 0.819
H -0.303 -1.817 -2.464
H -4.268 -0.331 0.152
H 0.287 3.400 0.556
C -1.400 -1.069 2.361
H -1.991 0.009 -2.775
H 0.816 -2.874 -0.806
H 0.519 -0.831 0.507
C -2.570 -3.398 1.948
C -0.391 2.784 -1.390
C -2.050 -1.336 1.152
C -3.494 -0.374 -0.614
H -2.410 2.081 -1.415
C -2.117 -0.301 0.051
H -3.656 0.449 -1.304
C -0.927 -0.402 -0.965
S 1.868 -0.431 -1.380
C -0.207 2.535 0.105
H -2.037 0.671 0.541
H 7.117 -0.723 1.435
C -1.504 1.950 -2.013

Structure: C#C[C@@H]1C[C@@H]2[C@H]3CCCC[C@](CN)([C@@H](C)c4cnccn4)[C@H]3S[C@H]21

51
C20H27N3S
H 2.011 -1.588 -1.179
C -0.640 -1.770 2.043
H -0.576 1.218 3.827
H 2.288 -3.342 -1.123
H 0.356 -1.896 -2.926
C 0.605 -3.972 -3.053
H -2.775 2.364 1.983
C 3.150 1.737 -1.093
N 2.801 3.774 0.081
C 1.006 2.334 -0.610
H 0.543 -3.582 0.557
C 1.529 -2.565 -1.148
H -0.381 -2.777 2.378
C -2.456 1.011 0.470
H -0.619 2.679 -2.721
C -0.300 1.310 1.715
H 4.686 3.087 -0.417
H 0.781 1.153 1.680
C 0.437 -2.691 -0.060
C 1.504 3.491 0.001
C -0.862 0.618 2.960
H -2.795 0.163 1.071
C 3.626 2.880 -0.469
H -1.703 -1.796 1.789
H -0.436 2.387 1.842
H -1.954 0.622 2.940
C 0.466 -2.758 -2.268
H 0.819 4.207 0.438
H 1.159 -1.062 1.113
C -0.477 2.065 -0.663
C -0.646 -2.821 -1.174
H 0.809 -5.907 -4.219
H 0.330 -0.225 -0.915
H -3.899 2.411 0.817
H -0.856 -1.190 4.099
C 0.185 -1.452 0.795
S -1.731 -1.396 -1.064
C -0.922 0.951 0.345
H -2.903 0.879 -0.515
H -0.976 2.970 -0.313
H 0.696 -0.790 3.395
H 3.832 1.028 -1.546
H -1.243 -3.729 -1.190
N -2.908 2.305 0.982
C -0.380 -0.807 3.194
C 0.714 -5.006 -3.666
C -0.901 1.821 -2.111
C -0.442 -0.433 -0.176
H -1.978 1.692 -2.196
N 1.847 1.458 -1.172
H -0.418 0.941 -2.530

Structure: C#C[C@@H]1C[C@H]2[C@@H]3CCCC[C@@](CN)([C@H](C)c4cnccn4)[C@@H]3S[C@H]21

38
C14H19F3O2
C 1.442 0.919 -0.173
C -0.030 -1.775 0.343
H -1.027 1.835 1.600
H 0.075 -2.860 0.369
C 3.937 0.394 -0.459
H -2.034 -1.804 -0.414
F -1.451 2.376 -2.979
C -1.079 0.679 -0.805
H 0.504 -1.390 1.214
H 3.911 0.773 -1.483
C 2.107 -1.316 -0.933
H 1.051 1.176 0.810
H -0.382 0.301 2.191
C -1.515 -1.405 0.464
H 2.476 -2.277 -0.573
H 1.809 1.847 -0.611
C -2.555 -2.562 2.635
H 4.251 1.209 0.192
H 2.482 -1.179 -1.951
C -1.715 0.127 0.472
O -1.175 2.127 -0.784
C -1.270 0.791 1.781
F -3.188 2.245 -1.728
H 0.579 0.567 -2.105
H 2.629 -0.477 0.979
C 0.362 0.288 -1.070
H -2.959 -3.034 3.496
C -2.105 -2.037 1.646
H 4.695 -0.388 -0.410
C 0.583 -1.226 -0.942
H -2.785 0.336 0.399
H -1.681 0.312 -1.639
H 0.148 -1.757 -1.793
F -1.910 3.978 -1.610
O -2.312 0.799 2.739
C 2.570 -0.138 -0.057
C -1.915 2.665 -1.753
H -2.523 -0.117 2.942

Structure: C#C[C@@H]1C[C@@H]2C[C@@H](C)C[C@@H]2[C@H](OC(F)(F)F)[C@@H]1CO

38
C14H19F3O2
C -0.429 -0.953 0.311
H -4.559 1.398 -3.312
H 3.067 2.019 1.868
C -0.173 -2.982 1.521
H -3.711 -1.169 -0.764
H 3.648 0.420 -0.659
H 4.379 0.853 1.695
F 0.767 -2.488 2.334
O -0.208 -2.395 0.331
H -0.763 2.600 -1.367
C -2.925 1.042 -1.781
C 2.082 -0.313 0.635
C -1.843 0.815 -0.822
H -2.149 1.240 0.138
C -3.790 1.227 -2.601
H 1.020 -0.661 -1.204
C -2.896 -1.356 -0.068
H 1.832 -0.103 1.679
O -3.285 -0.808 1.185
H -2.754 -2.434 0.006
H 2.080 2.815 -0.384
F 0.058 -4.271 1.354
C 0.810 -0.265 -0.202
H 2.101 1.712 -1.754
C -1.627 -0.700 -0.604
H 2.589 -1.275 0.607
H -1.398 -1.157 -1.572
C 3.742 1.550 1.149
C -0.566 1.530 -1.289
F -1.338 -2.862 2.198
H 4.376 2.328 0.726
H -0.300 1.176 -2.289
H -0.654 -0.617 1.326
C 0.564 1.236 -0.328
C 2.947 0.835 0.067
C 1.952 1.771 -0.673
H -2.928 -1.365 1.876
H 0.282 1.605 0.668

Structure: C#C[C@@H]1C[C@@H]2C[C@@H](C)C[C@H]2[C@H](OC(F)(F)F)[C@H]1CO